Computed conformers (gas phase, atoms numbered as in the SMILES, hydrogens last, ±0.4 kJ/mol)

N#C[C@@]1(CO)C[C@H](N)C[C@H]1O

conformer: shape | ΔE (kJ/mol)
1: C2-C3-C4-O5 -178°; C3-C4-O5-H14 -10°; C6-C7-N8-H18 76°; C9-C10-O11-H23 68°; hydrogen bond O5-H···N8 1.92 Å | 0.00
2: C2-C3-C4-O5 -61°; C3-C4-O5-H14 72°; C6-C7-N8-H18 63°; C9-C10-O11-H23 176°; hydrogen bond O11-H···O5 2.26 Å | 4.02
3: C2-C3-C4-O5 -56°; C3-C4-O5-H14 -44°; C6-C7-N8-H18 180°; C9-C10-O11-H23 58°; hydrogen bond O5-H···O11 2.15 Å | 4.11
4: C2-C3-C4-O5 -179°; C3-C4-O5-H14 84°; C6-C7-N8-H18 57°; C9-C10-O11-H23 55° | 8.23
5: C2-C3-C4-O5 -67°; C3-C4-O5-H14 169°; C6-C7-N8-H18 65°; C9-C10-O11-H23 171°; hydrogen bond O11-H···O5 2.12 Å | 11.49

c1ccc(SC2(CNC3CCNCC3)CCCCC2)cc1

1: C3-C4-S5-C6 -97°; C4-S5-C6-C7 -65°; S5-C6-C7-N8 -58°; C6-C7-N8-C9 -178°; C7-N8-C9-C10 169° | 0.00
2: C3-C4-S5-C6 -96°; C4-S5-C6-C7 -70°; S5-C6-C7-N8 -64°; C6-C7-N8-C9 -179°; C7-N8-C9-C10 -65° | 0.74
3: C3-C4-S5-C6 -90°; C4-S5-C6-C7 66°; S5-C6-C7-N8 61°; C6-C7-N8-C9 174°; C7-N8-C9-C10 -180° | 7.06
4: C3-C4-S5-C6 -70°; C4-S5-C6-C7 -69°; S5-C6-C7-N8 71°; C6-C7-N8-C9 177°; C7-N8-C9-C10 -74° | 10.41
5: C3-C4-S5-C6 88°; C4-S5-C6-C7 63°; S5-C6-C7-N8 176°; C6-C7-N8-C9 163°; C7-N8-C9-C10 -178° | 12.96

CC(C)(C)CC(=C=O)c1ccco1

1: C1-C2-C5-C6 177°; C2-C5-C6-C7 87°; C5-C6-C9-C10 -4° | 0.00
2: C1-C2-C5-C6 59°; C2-C5-C6-C7 100°; C5-C6-C9-C10 147° | 1.38
3: C1-C2-C5-C6 61°; C2-C5-C6-C7 2°; C5-C6-C9-C10 0° | 5.70

C=C[C@@H](OC(=O)COC(C)=O)C(N)=O

1: C1-C2-C3-O4 6°; C2-C3-O4-C5 -150°; C3-O4-C5-O6 2°; O4-C5-C7-O8 1°; C5-C7-O8-C9 72°; hydrogen bond N13-H···O11 2.05 Å | 0.00
2: C1-C2-C3-O4 5°; C2-C3-O4-C5 -153°; C3-O4-C5-O6 -1°; O4-C5-C7-O8 148°; C5-C7-O8-C9 -62°; hydrogen bond N13-H···O11 2.14 Å | 1.93
3: C1-C2-C3-O4 128°; C2-C3-O4-C5 -162°; C3-O4-C5-O6 2°; O4-C5-C7-O8 4°; C5-C7-O8-C9 70°; hydrogen bond N13-H···O11 2.06 Å | 5.37
4: C1-C2-C3-O4 95°; C2-C3-O4-C5 62°; C3-O4-C5-O6 2°; O4-C5-C7-O8 -150°; C5-C7-O8-C9 63°; hydrogen bond N13-H···O11 2.18 Å | 12.60
5: C1-C2-C3-O4 116°; C2-C3-O4-C5 -151°; C3-O4-C5-O6 2°; O4-C5-C7-O8 26°; C5-C7-O8-C9 62°; hydrogen bond N13-H···O6 2.15 Å | 14.13